Conformers, calculated (isolated molecules, atoms numbered as in the SMILES, hydrogens last, from a machine-learned potential, ±0.4 kJ/mol)

COCc1cc(C(C)(C)C)on1

conformer: shape | relative energy (kJ/mol)
1: C1-O2-C3-C4 -70°; O2-C3-C4-C5 -54°; C5-C6-C7-C8 1° | 0.00
2: C1-O2-C3-C4 180°; O2-C3-C4-C5 0°; C5-C6-C7-C8 0° | 5.04
3: C1-O2-C3-C4 -72°; O2-C3-C4-C5 80°; C5-C6-C7-C8 2° | 8.87
4: C1-O2-C3-C4 -75°; O2-C3-C4-C5 -174°; C5-C6-C7-C8 -116° | 11.75

CO/N=C/C=C/CC(C)=O

1: C1-O2-N3-C4 179°; N3-C4-C5-C6 -180°; C5-C6-C7-C8 129°; C6-C7-C8-C9 -166° | 0.00
2: C1-O2-N3-C4 -179°; N3-C4-C5-C6 -180°; C5-C6-C7-C8 114°; C6-C7-C8-C9 -88° | 0.35
3: C1-O2-N3-C4 179°; N3-C4-C5-C6 179°; C5-C6-C7-C8 -110°; C6-C7-C8-C9 -72° | 4.04

CO/N=C\C=C\CC(C)=O

1: C1-O2-N3-C4 -179°; N3-C4-C5-C6 180°; C5-C6-C7-C8 129°; C6-C7-C8-C9 -170° | 0.00
2: C1-O2-N3-C4 -178°; N3-C4-C5-C6 -179°; C5-C6-C7-C8 135°; C6-C7-C8-C9 -165° | 0.05
3: C1-O2-N3-C4 180°; N3-C4-C5-C6 179°; C5-C6-C7-C8 114°; C6-C7-C8-C9 -88° | 0.36
4: C1-O2-N3-C4 179°; N3-C4-C5-C6 178°; C5-C6-C7-C8 -113°; C6-C7-C8-C9 -68° | 4.26
5: C1-O2-N3-C4 -178°; N3-C4-C5-C6 -178°; C5-C6-C7-C8 -13°; C6-C7-C8-C9 -80° | 5.20

Clc1ccc(CC[C@H](Br)c2cccs2)cc1

1: C4-C5-C6-C7 -112°; C5-C6-C7-C8 59°; C6-C7-C8-Br9 -176°; C7-C8-C10-C11 -131° | 0.00
2: C4-C5-C6-C7 -74°; C5-C6-C7-C8 -57°; C6-C7-C8-Br9 -63°; C7-C8-C10-C11 -134° | 0.36
3: C4-C5-C6-C7 -78°; C5-C6-C7-C8 -59°; C6-C7-C8-Br9 -63°; C7-C8-C10-C11 32° | 2.72
4: C4-C5-C6-C7 -105°; C5-C6-C7-C8 59°; C6-C7-C8-Br9 -174°; C7-C8-C10-C11 37° | 2.74
5: C4-C5-C6-C7 -90°; C5-C6-C7-C8 179°; C6-C7-C8-Br9 -175°; C7-C8-C10-C11 -129° | 4.05

C#C[C@](O)(CBr)OC

1: C2-C3-O4-H10 -169°; C2-C3-C5-Br6 173°; C2-C3-O7-C8 -60° | 0.00
2: C2-C3-O4-H10 -58°; C2-C3-C5-Br6 65°; C2-C3-O7-C8 -60° | 5.59
3: C2-C3-O4-H10 20°; C2-C3-C5-Br6 -62°; C2-C3-O7-C8 -59° | 10.77
4: C2-C3-O4-H10 49°; C2-C3-C5-Br6 -67°; C2-C3-O7-C8 176° | 11.02
5: C2-C3-O4-H10 178°; C2-C3-C5-Br6 -180°; C2-C3-O7-C8 64° | 11.59

CC(=O)[C@]1([C@H](O)c2nnn[nH]2)NCC[C@H]2CCS[C@@H]21

1: C1-C2-C4-C5 -102°; C2-C4-C5-O6 -168°; C4-C5-O6-H24 38°; C4-C5-C7-N8 -69°; C2 on C4 axial; C5 on C4 equatorial; C16 on C15 equatorial; S18 on C19 equatorial; hydrogen bond O6-H···N12 2.06 Å | 0.00
2: C1-C2-C4-C5 139°; C2-C4-C5-O6 67°; C4-C5-O6-H24 -48°; C4-C5-C7-N8 -32°; C2 on C4 axial; C5 on C4 equatorial; C16 on C15 equatorial; S18 on C19 equatorial; hydrogen bond O6-H···O3 1.90 Å; hydrogen bond N12-H···N8 2.12 Å | 1.78
3: C1-C2-C4-C5 -33°; C2-C4-C5-O6 -62°; C4-C5-O6-H24 -36°; C4-C5-C7-N8 -62°; hydrogen bond O6-H···N12 2.03 Å; hydrogen bond N12-H···O3 2.05 Å | 2.11
4: C1-C2-C4-C5 -31°; C2-C4-C5-O6 74°; C4-C5-O6-H24 -140°; C4-C5-C7-N8 135°; hydrogen bond O6-H···N8 2.17 Å; hydrogen bond N11-H···N12 2.30 Å; hydrogen bond N12-H···O3 2.04 Å | 4.05
5: C1-C2-C4-C5 163°; C2-C4-C5-O6 66°; C4-C5-O6-H24 -53°; C4-C5-C7-N8 -42°; hydrogen bond O6-H···O3 1.96 Å; hydrogen bond N12-H···N8 2.12 Å | 4.85